Bonds broken and formed, calculated (isolated molecules, 298.15 K, bond dissociation enthalpies in kcal/mol, machine-learned potential, ±0.5 kcal/mol):

NCCC=CC=O + hydrogen fluoride (F) -> O=CC=CF + ethylamine (CCN): ΔH 13.7 kcal/mol
  broken: C-C in NCCC=CC=O 103.4, F-H in hydrogen fluoride (F) 136.3
  formed: C-F in O=CC=CF 124.3, C-H in ethylamine (CCN) 101.7